Bond dissociation enthalpies, computed (isolated molecules, 298.15 K, ±0.5 kcal/mol)

N#CC(N)CC(F)(F)F

bond	radicals formed	bond dissociation enthalpy (kcal/mol)
C-C	[C]#N + N[CH]CC(F)(F)F	108.0
C-N	N#C[CH]CC(F)(F)F + amino radical, [NH2]	77.2
C-C	N#C[CH]N + [CH2]C(F)(F)F	73.7
C-C	[CH2]C(N)C#N + F[C](F)F	99.1
C-F	N#CC(N)C[C](F)F + fluorine atom, [F]	126.2
C-H	N#C[C](N)CC(F)(F)F + hydrogen atom, [H]	81.1
N-H	N#CC([NH])CC(F)(F)F + hydrogen atom, [H]	102.8
C-H	N#CC(N)[CH]C(F)(F)F + hydrogen atom, [H]	103.5

C=CCC(C)(C)C=C

bond	radicals formed	bond dissociation enthalpy (kcal/mol)
C-C	vinyl radical, [CH]=C + [CH2]C(C)(C)C=C	101.2
C-C	allyl radical, [CH2]C=C + C=C[C](C)C	58.2
C-C	C=CC[C](C)C=C + methyl radical, [CH3]	73.5
C-C	C=CC[C](C)C + vinyl radical, [CH]=C	97.9
C-H	[CH]=CCC(C)(C)C=C + hydrogen atom, [H]	111.0
C-H	C=[C]CC(C)(C)C=C + hydrogen atom, [H]	107.8
C-H	C=C[CH]C(C)(C)C=C + hydrogen atom, [H]	88.0
C-H	[CH2]C(C)(C=C)CC=C + hydrogen atom, [H]	102.7
C-H	C=[C]C(C)(C)CC=C + hydrogen atom, [H]	107.6
C-H	[CH]=CC(C)(C)CC=C + hydrogen atom, [H]	110.8

C=CC(C)=S

bond	radicals formed	bond dissociation enthalpy (kcal/mol)
C-C	vinyl radical, [CH]=C + C[C]=S	98.0
C-C	C=C[C]=S + methyl radical, [CH3]	81.6
C-H	[CH]=CC(C)=S + hydrogen atom, [H]	111.1
C-H	C=[C]C(C)=S + hydrogen atom, [H]	95.5
C-H	[CH2]C(=S)C=C + hydrogen atom, [H]	84.9